# Enthalpies of isomers, computed (gas phase, 298.15 K)

## C17H25FN2O4 (±0.04 eV)

isomer: enthalpy above the lowest of these (eV)
Nc1cc(CF)ccc1OC[C@H](C[N+](=O)[O-])OCCCC1CCC1: 1.972
NC[C@H]1ONC[C@H]1OCc1ccccc1[C@@H](O)[C@]1(F)CCCCO1: 0.000

## C13H30NPSi (±0.011 eV)

CP(C)CC[C@H]1CC[C@@H]([Si](C)(C)C)CNC1: 0.085
CP(C)CC[C@H]1CC[C@H]([Si](C)(C)C)CNC1: 0.000

## C6H8F3NO (±0.02 eV)

NCC=C=CCOC(F)(F)F: 1.982
NC/C=C/C=C\OC(F)(F)F: 1.328
NCCC=C=COC(F)(F)F: 2.148
CC(=O)N/C(C)=C/C(F)(F)F: 0.000

## C8H8N2S (±0.02 eV)

CSc1cccc(C#N)c1N: 0.476
C#Cc1cc(S)cc(CN)n1: 2.412
Cc1nc2ccc(S)cc2[nH]1: 0.000
CSc1nc2ccccc2[nH]1: 0.175
CSc1ccc2nc[nH]c2c1: 0.330
Cc1ccc2nc(S)[nH]c2c1: 0.113
C=C[C@H]1CSc2cnncc21: 2.201
C#Cc1ccnc(N)c1SC: 2.027
C#C[C@H]1NCc2[nH]ccc2S1: 2.925
C=C[C@H]1Cc2ncncc2S1: 1.197
Nc1ccc2c(S)c[nH]c2c1: 0.307

## C10H9NO3 (±0.03 eV)

C#CCOC(=O)OCc1ccncc1: 2.246
N#Cc1ccc([C@H](CO)C(=O)O)cc1: 0.000
N#C[C@H](COc1ccccc1)C(=O)O: 0.597
COC(=O)OCc1ccc(C#N)cc1: 0.330

## C14H14N6O (±0.013 eV)

CO[C@H](N/C=N/c1cc2ccccc2cn1)c1ncn[nH]1: 0.000
CO[C@H](N/C=N\c1cc2ccccc2cn1)c1ncn[nH]1: 0.069

## C7H10ClF (±0.008 eV)

FC/C(=C/CCl)C1CC1: 0.000
FC/C(=C\CCl)C1CC1: 0.035

## C9H8FN (±0.02 eV)

Nc1ccc(C#CCF)cc1: 0.126
Nc1ccc(C2=C[C@H]2F)cc1: 0.461
F[C@H]1C=C(c2ccncc2)C1: 0.000
FCC#CCc1ccncc1: 0.581
Nc1ccc([C@H]2C=C2F)cc1: 1.177
NCC#Cc1ccc(F)cc1: 0.222